Bond dissociation enthalpies of O=[N+]([O-])C1=NOCC1, calculated (isolated molecules, 298.15 K, from a machine-learned potential, ±0.02 eV):

bond,radicals formed,bond dissociation enthalpy (eV)
C-N,O=[N+][O-] + [C]1=NOCC1,2.900
C-H,O=[N+]([O-])C1=NOC[CH]1 + hydrogen atom ([H]),3.653
C-H,O=[N+]([O-])C1=NO[CH]C1 + hydrogen atom ([H]),4.091